Bond dissociation enthalpies, computed (gas phase, 298.15 K, from a machine-learned potential, ±0.5 kcal/mol):

CCCNS(=O)(=O)CSC

| bond | radicals formed | bond dissociation enthalpy (kcal/mol) |
| --- | --- | --- |
| C-C | [CH3] + [CH2]CNS(=O)(=O)CSC | 90.3 |
| C-C | [CH2]C + [CH2]NS(=O)(=O)CSC | 84.6 |
| C-N | [CH2]CC + CSCS([NH])(=O)=O | 92.2 |
| N-S | CCC[NH] + CSC[S](=O)=O | 75.3 |
| C-S | CCCN[S](=O)=O + [CH2]SC | 67.3 |
| C-S | [CH2]S(=O)(=O)NCCC + C[S] | 76.1 |
| C-S | CCCNS(=O)(=O)C[S] + [CH3] | 76.4 |
| C-H | [CH2]CCNS(=O)(=O)CSC + [H] | 101.1 |
| C-H | C[CH]CNS(=O)(=O)CSC + [H] | 99.2 |
| C-H | CC[CH]NS(=O)(=O)CSC + [H] | 94.3 |
| N-H | CCC[N]S(=O)(=O)CSC + [H] | 101.0 |
| C-H | CCCNS(=O)(=O)[CH]SC + [H] | 94.3 |
| C-H | [CH2]SCS(=O)(=O)NCCC + [H] | 95.8 |

CCCNS(=O)(=O)C[N+](=O)[O-]

| bond | radicals formed | bond dissociation enthalpy (kcal/mol) |
| --- | --- | --- |
| C-C | [CH3] + [CH2]CNS(=O)(=O)C[N+](=O)[O-] | 90.3 |
| C-C | [CH2]C + [CH2]NS(=O)(=O)C[N+](=O)[O-] | 85.4 |
| C-N | [CH2]CC + [NH]S(=O)(=O)C[N+](=O)[O-] | 94.2 |
| N-S | CCC[NH] + O=[N+]([O-])C[S](=O)=O | 79.0 |
| C-S | CCCN[S](=O)=O + [CH2][N+](=O)[O-] | 67.7 |
| C-H | [CH2]CCNS(=O)(=O)C[N+](=O)[O-] + [H] | 101.8 |
| C-H | C[CH]CNS(=O)(=O)C[N+](=O)[O-] + [H] | 99.5 |
| C-H | CC[CH]NS(=O)(=O)C[N+](=O)[O-] + [H] | 94.8 |
| N-H | CCC[N]S(=O)(=O)C[N+](=O)[O-] + [H] | 103.4 |
| C-H | CCCNS(=O)(=O)[CH][N+](=O)[O-] + [H] | 101.2 |
| C-N | [CH2]S(=O)(=O)NCCC + O=[N+][O-] | 56.7 |